Proton affinities of CN(C)c1ccc(P(C)C)[nH]1 (computed, gas phase, 298.15 K, machine-learned potential, ±0.5 kcal/mol)

ion formed: atom | proton affinity (kcal/mol)
- CN(C)c1ccc([PH+](C)C)[nH]1: P | 235.6
- C[NH+](C)c1ccc(P(C)C)[nH]1: N | 221.8